## Geometry (calculated, gas phase, Å, at the energy minimum)

### NCC/C=N/O, C3H8N2O

14
NCC/C=N/O C3H8N2O
O -1.36 2.55 0.19
H -1.14 2.99 1.01
C -0.92 0.58 -0.70
H 2.40 -0.79 1.09
H -0.06 -1.13 1.30
H 1.54 0.53 0.69
C 0.53 -1.20 0.38
H 0.24 -0.86 -1.72
N -0.71 1.31 0.32
H -1.53 0.96 -1.52
C -0.35 -0.79 -0.79
N 1.76 -0.41 0.40
H 0.80 -2.25 0.25
H -1.18 -1.50 -0.90

Rotational constants (GHz): 7.070, 2.083, 1.735

### Nc1ccc(/C(CB(O)O)=N/O)cc1, C8H11BN2O3

25
Nc1ccc(/C(CB(O)O)=N/O)cc1 C8H11BN2O3
H -2.05 -1.33 2.05
H 2.63 2.83 0.03
H -0.39 1.73 -2.79
H 1.39 3.27 -3.32
H -1.22 0.03 -1.25
O -2.34 -2.66 -0.87
O -0.95 -3.62 0.76
C -1.65 -1.16 1.06
N 1.62 3.41 -2.35
B -1.64 -2.55 0.29
H 2.59 3.66 -2.23
C 1.32 1.24 0.63
C 0.09 1.60 -1.83
H 1.80 1.11 1.58
H -0.50 -3.41 1.58
C 1.79 2.21 -0.25
H 0.71 -2.19 3.54
H -2.27 -3.54 -1.24
C -0.26 -0.60 1.21
C 0.23 0.44 0.29
C 1.18 2.40 -1.49
C -0.38 0.64 -0.95
O 0.01 -2.04 2.90
N 0.57 -1.01 2.10
H -2.28 -0.44 0.55

Rotational constants (GHz): 1.311, 0.379, 0.309